**Computed conformers (isolated molecules, atoms numbered as in the SMILES, hydrogens last, machine-learned potential, ±0.1 kcal/mol)**

CCN(c1nnn[nH]1)[C@@]1(C#N)CCC[C@H]2CCCN[C@@H]21:

| conformer | shape | energy above the lowest (kcal/mol) |
| --- | --- | --- |
| 1 | C1-C2-N3-C4 -68°; C2-N3-C4-N5 -28°; C2-N3-C9-C10 -64°; N3 on C9 equatorial; C10 on C9 axial; C16 on C15 equatorial; N19 on C20 equatorial; C14 on C15 equatorial; C9 on C20 equatorial; hydrogen bond N8-H···N19 2.06 Å | 0.00 |
| 2 | C1-C2-N3-C4 -79°; C2-N3-C4-N5 4°; C2-N3-C9-C10 148°; N3 on C9 equatorial; C10 on C9 axial; C16 on C15 equatorial; N19 on C20 equatorial; C14 on C15 equatorial; C9 on C20 equatorial | 3.61 |
| 3 | C1-C2-N3-C4 72°; C2-N3-C4-N5 10°; C2-N3-C9-C10 157°; N3 on C9 equatorial; C10 on C9 axial; C16 on C15 equatorial; N19 on C20 equatorial; C14 on C15 equatorial; C9 on C20 equatorial | 4.33 |
| 4 | C1-C2-N3-C4 68°; C2-N3-C4-N5 80°; C2-N3-C9-C10 54°; N3 on C9 equatorial; C10 on C9 axial; C16 on C15 equatorial; N19 on C20 equatorial; C14 on C15 equatorial; C9 on C20 equatorial | 5.85 |

CCN(c1nnn[nH]1)[C@@]1(C#N)CCC[C@H]2CCCN[C@H]21:

| conformer | shape | energy above the lowest (kcal/mol) |
| --- | --- | --- |
| 1 | C1-C2-N3-C4 91°; C2-N3-C4-N5 162°; C2-N3-C9-C10 47°; N3 on C9 equatorial; C10 on C9 axial; C16 on C15 equatorial; N19 on C20 axial; C14 on C15 axial; C9 on C20 equatorial | 0.00 |
| 2 | C1-C2-N3-C4 -60°; C2-N3-C4-N5 150°; C2-N3-C9-C10 50°; N3 on C9 equatorial; C10 on C9 axial; C16 on C15 equatorial; N19 on C20 axial; C14 on C15 axial; C9 on C20 equatorial | 0.53 |
| 3 | C1-C2-N3-C4 -131°; C2-N3-C4-N5 -31°; C2-N3-C9-C10 4°; N3 on C9 equatorial; C10 on C9 axial; C16 on C15 equatorial; N19 on C20 axial; C14 on C15 axial; C9 on C20 equatorial; hydrogen bond N8-H···N19 2.01 Å | 0.90 |
| 4 | C1-C2-N3-C4 -91°; C2-N3-C4-N5 5°; C2-N3-C9-C10 -42°; N3 on C9 equatorial; C10 on C9 axial; C16 on C15 equatorial; N19 on C20 axial; C14 on C15 axial; C9 on C20 equatorial; hydrogen bond N8-H···N19 1.74 Å | 2.07 |

FC(F)(F)/C=C/C[SiH3]:

| conformer | shape | energy above the lowest (kcal/mol) |
| --- | --- | --- |
| 1 | F1-C2-C5-C6 1°; C5-C6-C7-Si8 106° | 0.00 |
| 2 | F1-C2-C5-C6 120°; C5-C6-C7-Si8 0° | 1.77 |

C=CCOC(=O)/C=C/[Si](C)(C)C:

| conformer | shape | energy above the lowest (kcal/mol) |
| --- | --- | --- |
| 1 | C1-C2-C3-O4 -1°; C2-C3-O4-C5 179°; C3-O4-C5-O6 -1°; O4-C5-C7-C8 -179°; C7-C8-Si9-C10 -121° | 0.00 |
| 2 | C1-C2-C3-O4 -125°; C2-C3-O4-C5 -175°; C3-O4-C5-O6 0°; O4-C5-C7-C8 -177°; C7-C8-Si9-C10 124° | 0.01 |
| 3 | C1-C2-C3-O4 115°; C2-C3-O4-C5 -87°; C3-O4-C5-O6 -3°; O4-C5-C7-C8 178°; C7-C8-Si9-C10 120° | 0.19 |
| 4 | C1-C2-C3-O4 -2°; C2-C3-O4-C5 175°; C3-O4-C5-O6 0°; O4-C5-C7-C8 -3°; C7-C8-Si9-C10 -123° | 0.58 |
| 5 | C1-C2-C3-O4 124°; C2-C3-O4-C5 178°; C3-O4-C5-O6 0°; O4-C5-C7-C8 -180°; C7-C8-Si9-C10 180° | 1.15 |

C=CCOC(=O)/C=C\[Si](C)(C)C:

| conformer | shape | energy above the lowest (kcal/mol) |
| --- | --- | --- |
| 1 | C1-C2-C3-O4 117°; C2-C3-O4-C5 79°; C3-O4-C5-O6 0°; O4-C5-C7-C8 179°; C7-C8-Si9-C10 64° | 0.00 |
| 2 | C1-C2-C3-O4 116°; C2-C3-O4-C5 79°; C3-O4-C5-O6 0°; O4-C5-C7-C8 176°; C7-C8-Si9-C10 66° | 0.01 |
| 3 | C1-C2-C3-O4 124°; C2-C3-O4-C5 177°; C3-O4-C5-O6 0°; O4-C5-C7-C8 -180°; C7-C8-Si9-C10 -64° | 0.14 |
| 4 | C1-C2-C3-O4 0°; C2-C3-O4-C5 -179°; C3-O4-C5-O6 0°; O4-C5-C7-C8 -179°; C7-C8-Si9-C10 63° | 0.18 |
| 5 | C1-C2-C3-O4 -1°; C2-C3-O4-C5 88°; C3-O4-C5-O6 3°; O4-C5-C7-C8 178°; C7-C8-Si9-C10 65° | 0.24 |

C#CCCNC(=O)Cc1ccncc1:

| conformer | shape | energy above the lowest (kcal/mol) |
| --- | --- | --- |
| 1 | C2-C3-C4-N5 54°; C3-C4-N5-C6 82°; C4-N5-C6-O7 13°; N5-C6-C8-C9 46°; C6-C8-C9-C10 76° | 0.00 |
| 2 | C2-C3-C4-N5 60°; C3-C4-N5-C6 81°; C4-N5-C6-O7 12°; N5-C6-C8-C9 105°; C6-C8-C9-C10 -71° | 1.30 |
| 3 | C2-C3-C4-N5 179°; C3-C4-N5-C6 78°; C4-N5-C6-O7 3°; N5-C6-C8-C9 16°; C6-C8-C9-C10 83° | 1.46 |
| 4 | C2-C3-C4-N5 61°; C3-C4-N5-C6 83°; C4-N5-C6-O7 5°; N5-C6-C8-C9 -68°; C6-C8-C9-C10 -57° | 1.49 |